Bonds broken and formed, calculated (isolated molecules, 298.15 K, bond dissociation enthalpies in kcal/mol, machine-learned potential, ±0.5 kcal/mol)

C#CCCSCOC(F)(F)F + [H][H] (hydrogen) -> COC(F)(F)F + C#CCCS; broken C-S in C#CCCSCOC(F)(F)F 73.0, H-H in [H][H] (hydrogen) 104.1; formed C-H in COC(F)(F)F 100.8, S-H in C#CCCS 87.5; ΔH 177.1 - 188.3 = -11.2 kcal/mol

C#CCSCBr + S (hydrogen sulfide) -> C#CCSCS + Br (hydrogen bromide); broken C-Br in C#CCSCBr 63.8, S-H in S (hydrogen sulfide) 90.9; formed C-S in C#CCSCS 68.5, Br-H in Br (hydrogen bromide) 87.2; ΔH 154.7 - 155.7 = -1.0 kcal/mol

C#CCSCC + C (methane) -> C#CCSC + CC (ethane); broken S-C in C#CCSCC 75.0, C-H in C (methane) 104.7; formed S-C in C#CCSC 75.2, C-H in CC (ethane) 101.0; ΔH 179.7 - 176.2 = 3.5 kcal/mol

C#CCSCC(=O)O + Cl (hydrogen chloride) -> C#CCSC(Cl)C(=O)O + [H][H] (hydrogen); broken C-H in C#CCSCC(=O)O 87.2, Cl-H in Cl (hydrogen chloride) 103.0; formed C-Cl in C#CCSC(Cl)C(=O)O 65.7, H-H in [H][H] (hydrogen) 104.1; ΔH 190.2 - 169.8 = 20.4 kcal/mol

C#CCSCC(=O)OC + C (methane) -> C#CCSCC + COC=O (methyl formate); broken C-C in C#CCSCC(=O)OC 85.9, C-H in C (methane) 104.7; formed C-C in C#CCSCC 83.4, C-H in COC=O (methyl formate) 99.4; ΔH 190.6 - 182.8 = 7.8 kcal/mol